**Calculated reaction enthalpies from bond strengths (gas phase, 298.15 K, bond dissociation enthalpies in kJ/mol, ±2 kJ/mol)**

NN1CCC(CO)C1 + ClCl -> OCCl + NN1CCC(Cl)C1; broken C-C in NN1CCC(CO)C1 363, Cl-Cl in ClCl 242; formed C-Cl in OCCl 348, C-Cl in NN1CCC(Cl)C1 345; ΔH 605 - 693 = -88 kJ/mol

COCNCC(F)(F)F + O -> COCO + NCC(F)(F)F; broken C-N in COCNCC(F)(F)F 359, O-H in O 496; formed C-O in COCO 409, N-H in NCC(F)(F)F 432; ΔH 855 - 841 = 14 kJ/mol